Effects of one substituent (calculated, isolated molecules, 298.15 K, ±0.03 eV):

**Bond dissociation enthalpy**

| substituent | molecule | product | bond dissociation enthalpy (eV) |
| --- | --- | --- | --- |
| phenyl | C#Cc1cccc(Cc2ccccc2)c1 | C#Cc1c[c]ccc1 + [CH2]c1ccccc1 | 3.942 |
| formyl | C#Cc1cccc(CC=O)c1 | C#Cc1c[c]ccc1 + [CH2]C=O | 4.141 |
| carboxy | C#Cc1cccc(CC(=O)O)c1 | C#Cc1c[c]ccc1 + [CH2]C(=O)O | 4.254 |
| chloromethyl | C#Cc1cccc(CCCl)c1 | C#Cc1c[c]ccc1 + [CH2]CCl | 4.459 |
| allyl | C#Cc1cccc(CCC=C)c1 | C#Cc1c[c]ccc1 + [CH2]CC=C | 4.482 |
| carboxymethyl | C#Cc1cccc(CCC(=O)O)c1 | C#Cc1c[c]ccc1 + [CH2]CC(=O)O | 4.482 |
| H | C#Cc1cccc(C)c1 | C#Cc1c[c]ccc1 + [CH3] | 4.487 |
| fluoromethyl | C#Cc1cccc(CCF)c1 | C#Cc1c[c]ccc1 + [CH2]CF | 4.502 |
| propargyl | C#CCCc1cccc(C#C)c1 | C#CC[CH2] + C#Cc1c[c]ccc1 | 4.506 |
| methoxymethyl | C#Cc1cccc(CCOC)c1 | C#Cc1c[c]ccc1 + [CH2]COC | 4.506 |
| cyanomethyl | C#Cc1cccc(CCC#N)c1 | C#Cc1c[c]ccc1 + [CH2]CC#N | 4.512 |
| hydroxymethyl | C#Cc1cccc(CCO)c1 | C#Cc1c[c]ccc1 + [CH2]CO | 4.520 |

**Hydrogenation of the C=C bond with [H][H]**

| substituent | molecule | product | reaction enthalpy (eV) |
| --- | --- | --- | --- |
| 4-pyridyl | C=CCOC(=O)Cc1ccncc1 | CCCOC(=O)Cc1ccncc1 | -1.403 |
| nitro | C=CCOC(=O)C[N+](=O)[O-] | CCCOC(=O)C[N+](=O)[O-] | -1.400 |
| trifluoromethoxy | C=CCOC(=O)COC(F)(F)F | CCCOC(=O)COC(F)(F)F | -1.388 |
| hydroxymethyl | C=CCOC(=O)CCO | CCCOC(=O)CCO | -1.383 |
| difluoromethyl | C=CCOC(=O)CC(F)F | CCCOC(=O)CC(F)F | -1.383 |
| propynyl | C=CCOC(=O)CC#CC | CC#CCC(=O)OCCC | -1.378 |
| 4-(trifluoromethyl)phenyl | C=CCOC(=O)Cc1ccc(C(F)(F)F)cc1 | CCCOC(=O)Cc1ccc(C(F)(F)F)cc1 | -1.376 |
| dimethylamino | C=CCOC(=O)CN(C)C | CCCOC(=O)CN(C)C | -1.374 |
| carboxy | C=CCOC(=O)CC(=O)O | CCCOC(=O)CC(=O)O | -1.374 |
| trimethylsilyl | C=CCOC(=O)C[Si](C)(C)C | CCCOC(=O)C[Si](C)(C)C | -1.372 |
| 4-aminophenyl | C=CCOC(=O)Cc1ccc(N)cc1 | CCCOC(=O)Cc1ccc(N)cc1 | -1.368 |
| methylthio | C=CCOC(=O)CSC | CCCOC(=O)CSC | -1.366 |

**Imine formation with methylamine with CN**

| substituent | molecule | product | reaction enthalpy (eV) |
| --- | --- | --- | --- |
| methoxymethyl | COCC(CC=O)CCCO | CN=CCC(CCCO)COC + O | -0.300 |
| methoxy | COC(CC=O)CCCO | CN=CCC(CCCO)OC + O | -0.264 |
| trimethylsilyl | C[Si](C)(C)C(CC=O)CCCO | CN=CCC(CCCO)[Si](C)(C)C + O | -0.244 |
| fluoromethyl | O=CCC(CF)CCCO | CN=CCC(CF)CCCO + O | -0.195 |
| cyanomethyl | N#CCC(CC=O)CCCO | CN=CCC(CC#N)CCCO + O | -0.192 |
| H | O=CCCCCCO | CN=CCCCCCO + O | -0.169 |